Binding of pairs of molecules, calculated (isolated molecules, best geometry found, against the relaxed molecules far apart, machine-learned potential, ±0.4 kJ/mol)

pair	binding energy (kJ/mol)
C#C[C@@H](C)F with water, O	19
C[C@@H](O)CO with formamide, NC=O	42
pyridinium, c1cc[nH+]cc1 with formamide, NC=O	103
C1CSCS1 with furan, c1ccoc1	16
NC=S with methylamine, CN	42
Cln1cccc1 with fluorobenzene, Fc1ccccc1	18
NCCC=C=O with methanol, CO	38
O=CCCCl with tetrahydrofuran, C1CCOC1	22